# Enthalpies of isomers, computed (gas phase, 298.15 K)

## C10H16O2 (±0.01 eV)

isomer: ΔH relative to the lowest isomer listed (eV)
C=CO[C@@H](/C=C\COC)C(=C)C: 0.065
C=CO[C@@H](/C=C/COC)C(=C)C: 0.000

## C17H18N2O3 (±0.014 eV)

O/N=C/c1ccc(Oc2ccc3c(c2NO)CCCC3)cc1: 0.000
O/N=C\c1ccc(Oc2ccc3c(c2NO)CCCC3)cc1: 0.086

## C8H7ClF2N2O (±0.03 eV)

CC(=O)Nc1ncc(Cl)cc1C(F)F: 0.408
O=C(Nc1ccc(Cl)cc1)NC(F)F: 0.000